Bonds broken and formed (computed, isolated molecules, 298.15 K, bond dissociation enthalpies in kJ/mol, from a machine-learned potential, ±1.9 kJ/mol)

FC1CCCNC1 + hydrogen chloride, Cl → ClC1CCCNC1 + hydrogen fluoride, F: ΔH -18.5 kJ/mol
  broken: C-F in FC1CCCNC1 485.8, Cl-H in hydrogen chloride, Cl 431.1
  formed: C-Cl in ClC1CCCNC1 365.1, F-H in hydrogen fluoride, F 570.3